# Calculated reaction enthalpies from bond strengths (gas phase, 298.15 K, bond dissociation enthalpies in kJ/mol, ±3 kJ/mol)

O=C(O)Cc1ccc(S)cc1 + chloromethane, CCl -> methane, C + O=C(O)Cc1ccc(S)cc1Cl; broken H-C in O=C(O)Cc1ccc(S)cc1 472.9, C-Cl in chloromethane, CCl 349.7; formed H-C in methane, C 438.0, C-Cl in O=C(O)Cc1ccc(S)cc1Cl 408.2; ΔH 822.6 - 846.2 = -23.6 kJ/mol

O=S(=O)(O)Oc1ccc(C(F)(F)F)cc1 + hydrogen peroxide, OO -> O=S(=O)(O)Oc1ccc(O)cc1 + OC(F)(F)F; broken C-C in O=S(=O)(O)Oc1ccc(C(F)(F)F)cc1 460.6, O-O in hydrogen peroxide, OO 209.5; formed C-O in O=S(=O)(O)Oc1ccc(O)cc1 468.2, C-O in OC(F)(F)F 479.6; ΔH 670.1 - 947.8 = -277.7 kJ/mol